Computed bond strengths (isolated molecules, 298.15 K, some bonds left out, ±0.5 kcal/mol)

O=C(Br)C(=O)c1cccs1

{"bond": "C-Br", "radicals_formed": "O=[C]C(=O)c1cccs1 + [Br]", "bond_dissociation_enthalpy_kcal_per_mol": 64.8}
{"bond": "C-C", "radicals_formed": "O=[C]C(=O)Br + [c]1cccs1", "bond_dissociation_enthalpy_kcal_per_mol": 104.0}
{"bond": "C-H", "radicals_formed": "O=C(Br)C(=O)c1[c]ccs1 + [H]", "bond_dissociation_enthalpy_kcal_per_mol": 115.8}
{"bond": "C-H", "radicals_formed": "O=C(Br)C(=O)c1c[c]cs1 + [H]", "bond_dissociation_enthalpy_kcal_per_mol": 116.2}
{"bond": "C-H", "radicals_formed": "O=C(Br)C(=O)c1cc[c]s1 + [H]", "bond_dissociation_enthalpy_kcal_per_mol": 117.6}

CC(=O)Nc1cc(F)ccn1

{"bond": "C-C", "radicals_formed": "[CH3] + O=[C]Nc1cc(F)ccn1", "bond_dissociation_enthalpy_kcal_per_mol": 89.0}
{"bond": "C-N", "radicals_formed": "C[C]=O + [NH]c1cc(F)ccn1", "bond_dissociation_enthalpy_kcal_per_mol": 88.3}
{"bond": "C-N", "radicals_formed": "CC([NH])=O + Fc1c[c]ncc1", "bond_dissociation_enthalpy_kcal_per_mol": 111.5}
{"bond": "C-F", "radicals_formed": "CC(=O)Nc1c[c]ccn1 + [F]", "bond_dissociation_enthalpy_kcal_per_mol": 126.7}
{"bond": "C-H", "radicals_formed": "[CH2]C(=O)Nc1cc(F)ccn1 + [H]", "bond_dissociation_enthalpy_kcal_per_mol": 98.0}
{"bond": "N-H", "radicals_formed": "CC(=O)[N]c1cc(F)ccn1 + [H]", "bond_dissociation_enthalpy_kcal_per_mol": 106.0}
{"bond": "C-H", "radicals_formed": "CC(=O)Nc1[c]c(F)ccn1 + [H]", "bond_dissociation_enthalpy_kcal_per_mol": 116.4}
{"bond": "C-H", "radicals_formed": "CC(=O)Nc1cc(F)[c]cn1 + [H]", "bond_dissociation_enthalpy_kcal_per_mol": 116.9}
{"bond": "C-H", "radicals_formed": "CC(=O)Nc1cc(F)c[c]n1 + [H]", "bond_dissociation_enthalpy_kcal_per_mol": 108.4}

CSCNC(=O)c1cccc(OC(C)=O)c1

{"bond": "C-S", "radicals_formed": "[CH3] + CC(=O)Oc1cccc(C(=O)NC[S])c1", "bond_dissociation_enthalpy_kcal_per_mol": 75.2}
{"bond": "C-S", "radicals_formed": "C[S] + [CH2]NC(=O)c1cccc(OC(C)=O)c1", "bond_dissociation_enthalpy_kcal_per_mol": 67.2}
{"bond": "C-N", "radicals_formed": "[CH2]SC + CC(=O)Oc1cccc(C([NH])=O)c1", "bond_dissociation_enthalpy_kcal_per_mol": 88.5}
{"bond": "C-N", "radicals_formed": "CSC[NH] + CC(=O)Oc1cccc([C]=O)c1", "bond_dissociation_enthalpy_kcal_per_mol": 97.3}
{"bond": "C-C", "radicals_formed": "CSCN[C]=O + CC(=O)Oc1c[c]ccc1", "bond_dissociation_enthalpy_kcal_per_mol": 102.0}
{"bond": "C-O", "radicals_formed": "CSCNC(=O)c1c[c]ccc1 + CC([O])=O", "bond_dissociation_enthalpy_kcal_per_mol": 100.4}
{"bond": "C-O", "radicals_formed": "CSCNC(=O)c1cccc([O])c1 + C[C]=O", "bond_dissociation_enthalpy_kcal_per_mol": 77.1}
{"bond": "C-C", "radicals_formed": "CSCNC(=O)c1cccc(O[C]=O)c1 + [CH3]", "bond_dissociation_enthalpy_kcal_per_mol": 95.5}
{"bond": "C-H", "radicals_formed": "[CH2]SCNC(=O)c1cccc(OC(C)=O)c1 + [H]", "bond_dissociation_enthalpy_kcal_per_mol": 94.6}
{"bond": "C-H", "radicals_formed": "CS[CH]NC(=O)c1cccc(OC(C)=O)c1 + [H]", "bond_dissociation_enthalpy_kcal_per_mol": 91.2}
{"bond": "N-H", "radicals_formed": "CSC[N]C(=O)c1cccc(OC(C)=O)c1 + [H]", "bond_dissociation_enthalpy_kcal_per_mol": 106.3}
{"bond": "C-H", "radicals_formed": "CSCNC(=O)c1[c]ccc(OC(C)=O)c1 + [H]", "bond_dissociation_enthalpy_kcal_per_mol": 111.9}
{"bond": "C-H", "radicals_formed": "CSCNC(=O)c1c[c]cc(OC(C)=O)c1 + [H]", "bond_dissociation_enthalpy_kcal_per_mol": 113.1}
{"bond": "C-H", "radicals_formed": "CSCNC(=O)c1cc[c]c(OC(C)=O)c1 + [H]", "bond_dissociation_enthalpy_kcal_per_mol": 114.9}
{"bond": "C-H", "radicals_formed": "[CH2]C(=O)Oc1cccc(C(=O)NCSC)c1 + [H]", "bond_dissociation_enthalpy_kcal_per_mol": 98.4}
{"bond": "C-H", "radicals_formed": "CSCNC(=O)c1[c]c(OC(C)=O)ccc1 + [H]", "bond_dissociation_enthalpy_kcal_per_mol": 110.8}